Reaction enthalpies from bond strengths, calculated (isolated molecules, 298.15 K, bond dissociation enthalpies in kJ/mol, machine-learned potential, ±3 kJ/mol)

CC(=O)C(C#N)NC(=O)c1ccccc1 + hydrogen chloride, Cl → CC(=O)C(Cl)(C#N)NC(=O)c1ccccc1 + hydrogen, [H][H]: ΔH 84.3 kJ/mol
  broken: C-H in CC(=O)C(C#N)NC(=O)c1ccccc1 322.6, Cl-H in hydrogen chloride, Cl 431.1
  formed: C-Cl in CC(=O)C(Cl)(C#N)NC(=O)c1ccccc1 234.0, H-H in hydrogen, [H][H] 435.4